# Calculated reaction energies (gas phase, 298.15 K, ±0.4 to 0.9 kcal/mol)

reaction                                                                                                    ΔH (kcal/mol)
C=C(C)C(N)CC(=O)OC + hydrogen bromide, Br = COC(=O)CC(N)C(C)CBr                                             -15.0
C=C(C)C(N)CC(=O)OC + hydrogen, [H][H] = COC(=O)CC(N)C(C)C                                                   -28.0
C=C(C)C(N)Cc1ccc(C(F)(F)F)cc1 + chlorine, ClCl = C=C(C)C(N)C(Cl)c1ccc(C(F)(F)F)cc1 + hydrogen chloride, Cl  -29.4
C=C(C)C(N)Cc1ccc(C(F)(F)F)cc1 + chlorine, ClCl = C=C(C)C(N)Cc1ccc(C(F)(F)F)cc1Cl + hydrogen chloride, Cl    -28.9
C=C(C)C(N)Cc1cccs1 + bromine, BrBr = CC(Br)(CBr)C(N)Cc1cccs1                                                -29.7
C=C(C)C(N)Cc1cccs1 + chlorine, ClCl = C=C(CCl)C(N)Cc1cccs1 + hydrogen chloride, Cl                          -27.5
C=C(C)CC(N)C(=O)O + 1,3-butadiene, C=CC=C = CC1(CC(N)C(=O)O)CC=CCC1                                         -35.2
C=C(C)CC(N)C(=O)O + methane, C = C=CCC(N)C(=O)O + ethane, CC                                                6.1
C=C(C)CC(N)c1cccs1 + methane, C = C=CCC(N)c1cccs1 + ethane, CC                                              6.7
C=C(C)CC(N)c1cccs1 + hydrogen bromide, Br = CC(C)(Br)CC(N)c1cccs1                                           -16.9
C=CC(C)N + 1,3-butadiene, C=CC=C = CC(N)C1CC=CCC1                                                           -38.9
C=CC(C)N + methane, C = C=CCN + ethane, CC                                                                  5.7